# Enthalpies of isomers of C7H6O3 (computed, isolated molecules, 298.15 K, ±1.9 kJ/mol)

isomer	enthalpy above the lowest of these (kJ/mol)
C=Cc1cocc1C(=O)O	0.0
O=CCC(=O)c1ccco1	44.3
C#C/C=C/C(=O)CC(=O)O	112.4
C#C[C@@H]1C(=O)OC[C@H]1C=O	135.6
O=C=C(O)Cc1ccco1	144.0